Relaxed molecules, computed positions (Å). Atoms in no particular order

atom x y z
C1 1.901 0.752 -1.535
C2 -0.585 1.681 1.174
C3 0.552 1.006 0.461
H4 -0.874 -2.231 -1.819
H5 -0.523 2.761 1.061
C6 0.913 1.419 -0.823
H7 -3.970 -0.021 0.742
Cl8 3.771 -1.171 -1.826
H9 2.185 1.070 -2.527
O10 -2.541 -2.663 0.005
H11 -2.169 -0.629 2.277
N12 -1.140 -1.424 -1.278
C13 2.205 -0.760 0.331
H14 0.409 2.266 -1.271
C15 2.538 -0.337 -0.947
H16 0.937 -0.415 2.022
C17 -1.998 -1.592 -0.245
H18 -0.549 1.444 2.241
C19 1.209 -0.083 1.028
O20 -1.839 1.286 0.628
H21 -0.620 -0.571 -1.382
H22 2.713 -1.606 0.768
Si23 -2.523 -0.181 0.915

Bonds of each atom but hydrogen, with their lengths:
C1: C6 1.389, H9 1.080, C15 1.392
C2: C3 1.502, H5 1.088, H18 1.094, O20 1.424
C3: C2 1.502, C6 1.396, C19 1.393
C6: C1 1.389, C3 1.396, H14 1.083
Cl8: C15 1.729
O10: C17 1.227
N12: H4 1.007, C17 1.353, H21 1.004
C13: C15 1.387, C19 1.391, H22 1.079
C15: C1 1.392, Cl8 1.729, C13 1.387
C17: O10 1.227, N12 1.353, Si23 1.901
C19: C3 1.393, C13 1.391, H16 1.083
O20: C2 1.424, Si23 1.644
Si23: H7 1.466, H11 1.477, C17 1.901, O20 1.644

Double bond: O10=C17
Aromatic bonds: C1:C6, C1:C15, C3:C6, C3:C19, C13:C15, C13:C19

SMILES: NC(=O)[SiH2]OCc1ccc(Cl)cc1

Atoms in the order of the SMILES: N12, C17, O10, Si23, O20, C2, C3, C6, C1, C15, Cl8, C13, C19

---

atom x y z
O1 -0.873 -2.874 0.792
H2 0.966 2.751 0.038
C3 -0.600 0.499 -0.430
C4 1.849 -1.449 -0.555
H5 -1.798 1.716 0.868
H6 0.187 0.635 -1.174
C7 -1.002 1.858 0.132
H8 -0.517 -0.216 1.606
O9 1.207 -1.681 -1.546
C10 -0.177 -0.540 0.618
H11 -2.576 -2.089 -1.053
H12 1.468 -1.604 1.508
C13 -1.762 -0.151 -1.164
C14 0.170 2.594 0.766
H15 0.587 2.037 1.605
H16 -1.426 2.448 -0.679
C17 1.302 -0.869 0.719
C18 -0.990 -1.786 0.290
H19 -0.138 3.568 1.140
O20 3.168 -1.692 -0.463
N21 -1.916 -1.434 -0.668
H22 3.437 -2.079 -1.307
O23 -2.451 0.345 -2.020
H24 1.889 0.013 0.977

Bonds of each atom but hydrogen, with their lengths:
O1: C18 1.204
C3: H6 1.092, C7 1.525, C10 1.535, C13 1.520
C4: O9 1.203, C17 1.503, O20 1.344
C7: C3 1.525, H5 1.093, C14 1.522, H16 1.089
O9: C4 1.203
C10: C3 1.535, H8 1.094, C17 1.519, C18 1.524
C13: C3 1.520, N21 1.384, O23 1.206
C14: H2 1.090, C7 1.522, H15 1.090, H19 1.088
C17: C4 1.503, C10 1.519, H12 1.091, H24 1.090
C18: O1 1.204, C10 1.524, N21 1.378
O20: C4 1.344, H22 0.967
N21: H11 1.006, C13 1.384, C18 1.378
O23: C13 1.206

Double bonds: O1=C18, C4=O9, C13=O23

SMILES: CC[C@@H]1C(=O)NC(=O)[C@H]1CC(=O)O

Atoms in the order of the SMILES: C14, C7, C3, C13, O23, N21, C18, O1, C10, C17, C4, O9, O20